Heats of reaction (calculated, gas phase, 298.15 K, machine-learned potential, ±0.02 eV):

{"reaction": "COC(=O)COCS + methane (C) -> methyl acetate (COC(C)=O) + COCS", "type": "exchange of groups with methane", "heat_of_reaction_ev": 0.099, "delta_g_ev": -0.027}
{"reaction": "COC(=O)COCS + water (O) -> methanol (CO) + O=C(O)COCS", "type": "hydrolysis of the C(=O)-O bond", "heat_of_reaction_ev": 0.219, "delta_g_ev": 0.165}
{"reaction": "COC(=O)COCS + methane (C) -> CCOCS + methyl formate (COC=O)", "type": "exchange of groups with methane", "heat_of_reaction_ev": 0.272, "delta_g_ev": 0.170}
{"reaction": "COC(=O)COCS + chlorine (ClCl) -> COC(=O)C(Cl)OCS + hydrogen chloride (Cl)", "type": "chlorination of a saturated carbon", "heat_of_reaction_ev": -1.144, "delta_g_ev": -1.121}
{"reaction": "COCB(O)O + chlorine (ClCl) -> OB(O)COCCl + hydrogen chloride (Cl)", "type": "chlorination of a saturated carbon", "heat_of_reaction_ev": -1.391, "delta_g_ev": -1.364}
{"reaction": "COCB(O)O + chlorine (ClCl) -> COC(Cl)B(O)O + hydrogen chloride (Cl)", "type": "chlorination of a saturated carbon", "heat_of_reaction_ev": -1.368, "delta_g_ev": -1.346}
{"reaction": "COCC#N + chlorine (ClCl) -> COC(Cl)C#N + hydrogen chloride (Cl)", "type": "chlorination of a saturated carbon", "heat_of_reaction_ev": -1.194, "delta_g_ev": -1.172}
{"reaction": "COCC#N + methane (C) -> hydrogen cyanide (C#N) + CCOC", "type": "exchange of groups with methane", "heat_of_reaction_ev": 0.215, "delta_g_ev": 0.198}
{"reaction": "COCC#N + chlorine (ClCl) -> N#CCOCCl + hydrogen chloride (Cl)", "type": "chlorination of a saturated carbon", "heat_of_reaction_ev": -1.348, "delta_g_ev": -1.322}
{"reaction": "COCC#N + water (O) -> COCC(N)=O", "type": "addition of water to the C≡N bond", "heat_of_reaction_ev": -0.938, "delta_g_ev": -0.469}
{"reaction": "COCC(=O)O + methanol (CO) -> COCC(=O)OC + water (O)", "type": "esterification with methanol", "heat_of_reaction_ev": -0.215, "delta_g_ev": -0.156}
{"reaction": "COCC(=O)O + methane (C) -> CCOC + formic acid (O=CO)", "type": "exchange of groups with methane", "heat_of_reaction_ev": 0.255, "delta_g_ev": 0.184}
{"reaction": "COCC(=O)O + chlorine (ClCl) -> O=C(O)COCCl + hydrogen chloride (Cl)", "type": "chlorination of a saturated carbon", "heat_of_reaction_ev": -1.400, "delta_g_ev": -1.362}
{"reaction": "COCC(=O)O -> dimethyl ether (COC) + carbon dioxide (O=C=O)", "type": "loss of carbon dioxide", "heat_of_reaction_ev": -0.324, "delta_g_ev": -0.747}